**Enthalpies of isomers (calculated, isolated molecules, 298.15 K)**

**C9H16O2S (±0.9 kJ/mol)**

isomer	relative enthalpy (kJ/mol)
C=C[C@H](OC/C=C\CCO)SC	0
C=C[C@H](OC/C=C/CCO)SC	1

**C9H13NO2 (±0.9 kJ/mol)**

isomer	relative enthalpy (kJ/mol)
NC(=O)CC(=O)/C=C/CC1CC1	0
NC(=O)CC(=O)/C=C\CC1CC1	11

**C10H10S (±2 kJ/mol)**

isomer	relative enthalpy (kJ/mol)
C#CCCc1cccc(S)c1	0
C#CCSCc1ccccc1	13
C=C[C@H]1C=C(c2cccs2)C1	38
CC#Cc1ccc(C2CC2)s1	79
C=C(C)[C@H]1C=C1c1cccs1	121

**C13H9NO (±3 kJ/mol)**

isomer	relative enthalpy (kJ/mol)
CC(=O)c1ccc2cccc(C#N)c2c1	0
N#Cc1ccc(-c2ccc(O)cc2)cc1	25
N#Cc1ccc(Oc2ccccc2)cc1	74
N#Cc1cccc(Oc2ccccc2)c1	77
C#Cc1cccc2ccc(C(N)=O)cc12	88
C#Cc1ccc2cccc(C(N)=O)c2c1	99
C#Cc1ccc2ccc(C(C)=O)nc2c1	153
C#Cc1ccc2ccc(C(C)=O)cc2n1	163

**C8H6F2OS (±2 kJ/mol)**

isomer	relative enthalpy (kJ/mol)
O=C=C(CC(F)F)c1cccs1	0
O=C=C(Cc1cccs1)C(F)F	10

**C10H14N4O (±3 kJ/mol)**

isomer	relative enthalpy (kJ/mol)
C=C[C@H]1CCC[C@@H]1C(=O)Nc1c[nH]nn1	0
CO[C@H](CCc1c[nH]nn1)c1cc[nH]c1	64
C#C[C@H](N)c1nccc(N)c1OCCN	121
COc1ccc(/N=N/C2CCCC2)nn1	156

**C11H14N2 (±2 kJ/mol)**

isomer	relative enthalpy (kJ/mol)
N#CC[C@H](CN)Cc1ccccc1	0
CC(C)(C)c1cccc2c[nH]nc12	15
C=C(C)C/C(=N\C)c1ccncc1	100
CC#C[C@H](N)Cc1ccc(N)cc1	129

**C12H15N5O3S3 (±1.4 kJ/mol)**

isomer	relative enthalpy (kJ/mol)
CC(=O)N[C@]12O[C@](S)(/C=N/O)C[C@H]1N[C@@H](/N=C/c1cscn1)S2	0
CC(=O)N[C@]12O[C@](S)(/C=N\O)C[C@H]1N[C@H](/N=C/c1cscn1)S2	6
CC(=O)N[C@]12O[C@](S)(/C=N\O)C[C@H]1N[C@H](/N=C\c1cscn1)S2	17
CC(=O)N[C@]12O[C@](S)(/C=N/O)C[C@@H]1N[C@@H](/N=C/c1cscn1)S2	55